Geometry, computed (isolated molecules, Å, at the energy minimum)

23
C11H8F3N
H -2.209 3.443 0.233
C -1.243 2.954 0.175
C 1.172 -1.880 -0.081
C 1.840 -0.650 0.051
N -2.257 -0.528 -0.129
H -0.241 4.795 0.287
C -0.206 -1.950 -0.151
H 2.919 -0.641 0.107
C -1.307 1.507 0.068
F 2.834 -3.110 -1.197
C -0.902 -0.746 -0.089
H 1.674 1.465 0.216
H -2.959 -1.238 -0.199
C -0.265 0.508 0.036
C -0.148 3.723 0.204
H 0.849 3.318 0.142
F 1.252 -4.230 -0.258
H -0.713 -2.899 -0.249
H -3.497 1.204 -0.041
F 2.764 -3.275 0.943
C 1.999 -3.125 -0.148
C 1.136 0.537 0.109
C -2.492 0.818 -0.030
SMILES: C=Cc1c[nH]c2cc(C(F)(F)F)ccc12